Tautomers, computed (gas phase, 298.15 K, ±0.009 to 0.04 eV)

tautomer A: tautomer B; ΔH (A to B) (eV); ΔG (A to B) (eV)
CC(=O)Oc1nc2ccc(C(C)C)cc2[nH]1: C=C(O)Oc1nc2ccc(C(C)C)cc2[nH]1; 0.923; 0.956
CC(=O)Oc1nc2ccc(C(C)C)cc2[nH]1: CC(=O)Oc1nc2cc(C(C)C)ccc2[nH]1; 0.003; 0.006
CC(=O)Oc1nc2ccc(C(C)C)cc2[nH]1: C=C(O)Oc1nc2cc(C(C)C)ccc2[nH]1; 0.907; 0.938
COC(=O)C1CCC(N(C)C)C1: COC(O)=C1CCC(N(C)C)C1; 1.147; 1.116
NC(=O)ONC1Cc2cnc(CCc3cnsn3)cc2N1: NC(=O)ONC1CC2=CNC(CCc3cnsn3)=CC2=N1; 0.582; 0.586
NC(=O)ONC1Cc2cnc(CCc3cnsn3)cc2N1: N=C(O)ONC1Cc2cnc(CCc3cnsn3)cc2N1; 0.587; 0.662
NC(=O)ONC1Cc2cnc(CCc3cnsn3)cc2N1: N=C(O)ONC1CC2=CNC(=CCc3cnsn3)C=C2N1; 1.701; 1.716
NC(=O)ONC1Cc2cnc(CCc3cnsn3)cc2N1: N=C(O)ONC1CC2=CNC(CCc3cnsn3)=CC2=N1; 1.387; 1.396
CSCNC(=O)c1cccc(SC)c1: CSCN=C(O)c1cccc(SC)c1; 0.533; 0.539
O=CCP: OC=CP; 0.286; 0.307
C=C(C)CC(C)OC(=O)CBr: C=C(C)CC(C)OC(O)=CBr; 1.054; 1.059